Distorted molecules: calculated positions (Å) and forces (kJ/mol/Å, ±0.9); atoms in the order of the SMILES, hydrogens last

**COC(=O)/C(=C/c1ccc(F)cc1)C1CC1**

Energy above the relaxed shape: 38.2 kJ/mol

29
positions, forces
C -2.190 0.059 4.107 0.7 0.3 1.4
O -1.545 -0.364 2.903 -0.2 1.3 -0.6
C -1.165 0.642 2.098 -0.4 0.2 1.5
O -1.349 1.804 2.372 0.6 -2.7 -0.7
C -0.526 0.135 0.846 -1.7 3.2 -1.2
C -0.310 1.066 -0.103 2.3 1.1 -1.6
C 0.210 0.892 -1.461 -12.1 11.5 44.8
C 0.012 -0.267 -2.218 -55.3 89.6 227.0
C 0.527 -0.283 -3.449 -89.2 -549.6 -379.7
C 1.215 0.697 -4.037 110.8 228.2 -16.3
F 1.704 0.597 -5.282 -18.4 -25.8 16.3
C 1.420 1.867 -3.330 18.7 34.0 -10.1
C 0.901 1.959 -2.046 2.1 3.8 -0.9
C -0.182 -1.309 0.773 1.7 0.6 1.0
C 0.862 -1.844 1.715 1.1 -0.5 1.4
C 1.156 -1.748 0.247 0.7 2.1 -1.5
H -1.526 0.693 4.690 -0.7 -1.0 -1.0
H -3.096 0.614 3.877 0.1 0.3 -0.3
H -2.424 -0.852 4.647 0.1 0.2 -0.2
H -0.549 2.084 0.180 -1.1 2.3 2.1
H -0.552 -1.088 -1.802 6.8 -2.9 -17.5
H 0.359 -1.259 -4.105 36.7 204.7 133.8
H 1.964 2.682 -3.784 0.1 4.9 3.9
H 1.041 2.871 -1.480 -0.5 -2.6 -1.1
H -1.013 -1.978 0.592 -1.4 -1.2 -0.4
H 0.694 -2.817 2.149 -0.1 0.5 -0.3
H 1.347 -1.131 2.365 -0.8 -0.4 -0.8
H 1.839 -0.977 -0.077 -0.9 -1.3 0.8
H 1.196 -2.660 -0.330 0.5 -0.7 -0.1

Bond to hydrogen, length, relaxed length, force on H away from its neighbour:
C1–H17 1.088 1.088 -1.5
C1–H18 1.087 1.087 0.1
C1–H19 1.085 1.085 -0.3
C6–H20 1.083 1.083 3.0
C8–H21 1.079 1.079 -8.1
C9–H22 1.188 1.079 -247.3
C12–H23 1.080 1.080 2.1
C13–H24 1.082 1.082 -2.8
C14–H25 1.082 1.082 1.9
C15–H26 1.079 1.079 -0.6
C15–H27 1.080 1.080 -1.1
C16–H28 1.080 1.080 -1.7
C16–H29 1.080 1.080 0.7

**CO[P@](C)(=O)OCCl**

Energy above the relaxed shape: 15.8 kJ/mol

16
positions, forces
C -1.967 -0.163 -1.540 144.6 206.2 -41.6
O -0.543 0.254 -1.462 -97.1 -21.2 -53.4
P 0.349 -0.285 -0.294 -84.8 -49.3 7.3
C 1.937 0.335 -0.731 -50.2 78.5 17.7
O 0.222 -1.715 0.020 23.0 46.8 -3.4
O -0.200 0.645 0.908 32.4 17.4 19.9
C -0.090 0.180 2.220 16.7 -8.6 -39.5
Cl 1.526 0.448 2.935 -10.6 12.3 -8.8
H -2.473 0.306 -0.718 -37.0 14.9 26.8
H -2.320 0.227 -2.499 7.5 -20.2 35.3
H -2.015 -1.199 -1.481 -14.1 -172.0 2.3
H 2.591 0.100 0.075 62.1 -1.8 62.3
H 2.275 -0.152 -1.606 29.9 -55.3 -88.9
H 1.899 1.412 -0.915 -0.5 -20.9 17.4
H -0.820 0.675 2.816 -23.8 55.7 37.3
H -0.257 -0.870 2.235 1.9 -82.4 9.2

Bond to hydrogen, length, relaxed length, force on H away from its neighbour:
C1–H9 1.073 1.087 44.5
C1–H10 1.094 1.084 -40.6
C1–H11 1.039 1.087 172.3
C4–H12 1.064 1.087 85.7
C4–H13 1.057 1.087 108.6
C4–H14 1.093 1.088 -23.5
C7–H15 1.064 1.083 63.1
C7–H16 1.063 1.085 81.2

**N#C[C@H](O)COC(F)(F)F**

Energy above the relaxed shape: 57.1 kJ/mol

14
positions, forces
N 2.459 0.847 1.955 -846.6 -128.0 -159.0
C 1.224 0.661 1.724 851.7 129.6 161.2
C -0.215 0.449 1.449 -5.4 -4.6 1.2
O -0.678 -0.755 1.997 0.0 0.3 -0.8
C -0.486 0.537 -0.040 0.2 -2.0 -5.4
O 0.203 -0.574 -0.623 -0.7 0.3 0.2
C 0.099 -0.675 -1.959 -1.6 -1.8 -0.8
F 0.760 -1.747 -2.342 -0.2 1.1 -0.1
F 0.604 0.389 -2.585 -0.5 -0.2 0.2
F -1.172 -0.792 -2.357 2.0 0.4 0.9
H -0.768 1.248 1.942 -0.2 2.7 1.5
H -0.253 -1.479 1.526 0.8 0.5 0.2
H -0.112 1.471 -0.454 0.5 1.3 0.4
H -1.556 0.439 -0.213 -0.2 0.6 0.4

Bond to hydrogen, length, relaxed length, force on H away from its neighbour:
C3–H11 1.090 1.090 2.8
O4–H12 0.963 0.963 -0.1
C5–H13 1.088 1.088 1.1
C5–H14 1.088 1.088 0.1

**O=C(CBr)/N=C\c1ccc(C(F)(F)F)cc1**

Energy above the relaxed shape: 37.5 kJ/mol

23
positions, forces
O -2.348 -1.465 2.255 109.2 -73.0 -107.2
C -1.633 -2.140 1.504 -252.6 4.5 71.9
C -2.290 -3.015 0.413 -53.4 211.3 -11.5
Br -1.473 -2.557 -1.311 -11.1 -20.2 17.7
N -0.312 -2.383 1.716 -52.1 -31.5 20.7
C 0.640 -1.642 1.385 208.0 64.6 -39.1
C 0.686 -0.353 0.627 -80.9 -70.4 88.2
C 1.843 -0.056 -0.059 63.2 -111.0 7.1
C 1.936 1.068 -0.818 38.4 160.9 -113.5
C 0.853 1.957 -0.894 72.0 -189.6 124.5
C 0.907 3.156 -1.680 69.6 321.4 -80.0
F 0.413 4.266 -1.046 -0.3 -94.5 3.0
F 2.165 3.522 -2.017 -18.6 -52.3 5.8
F 0.223 3.065 -2.806 -36.2 -27.3 -55.1
C -0.276 1.669 -0.168 -164.7 110.3 30.5
C -0.379 0.546 0.612 -78.0 -123.8 83.0
H -3.371 -2.743 0.323 103.7 -33.9 20.6
H -2.124 -4.040 0.597 14.7 -103.1 7.7
H 1.637 -2.036 1.657 -34.2 27.7 -16.5
H 2.657 -0.774 -0.041 1.5 17.4 5.1
H 2.843 1.326 -1.372 -30.8 -27.9 26.0
H -1.122 2.370 -0.167 44.2 -25.5 -11.4
H -1.280 0.285 1.225 88.7 65.7 -77.5

Bond to hydrogen, length, relaxed length, force on H away from its neighbour:
C3–H17 1.118 1.083 -110.1
C3–H18 1.055 1.084 103.9
C6–H19 1.106 1.089 -44.8
C8–H20 1.086 1.082 -10.3
C9–H21 1.094 1.079 -45.3
C15–H22 1.099 1.079 -50.3
C16–H23 1.121 1.080 -129.0